# Heats of reaction, computed (isolated molecules, 298.15 K, ±0.5 kcal/mol)

{"reaction": "C#CC=CCF + C → C#C + CC=CCF", "type": "exchange of groups with methane", "reaction_enthalpy_kcal_per_mol": 7.6, "delta_g_kcal_per_mol": 7.4}
{"reaction": "C#CC=CCF + Cl → C#CCC(Cl)CF", "type": "addition of hydrogen chloride to the C=C bond", "reaction_enthalpy_kcal_per_mol": -13.3, "delta_g_kcal_per_mol": -2.5}
{"reaction": "CSCSCCl + OO → CSCS(=O)CCl + O", "type": "oxidation of the sulfur atom with hydrogen peroxide", "reaction_enthalpy_kcal_per_mol": -48.2, "delta_g_kcal_per_mol": -46.9}
{"reaction": "CSCSCCl + O → CSCSCO + Cl", "type": "exchange of chlorine for hydroxyl", "reaction_enthalpy_kcal_per_mol": 3.3, "delta_g_kcal_per_mol": 4.2}
{"reaction": "COP(OC)OCCCl + ClCl → COP(OCCl)OCCCl + Cl", "type": "chlorination of a saturated carbon", "reaction_enthalpy_kcal_per_mol": -29.9, "delta_g_kcal_per_mol": -28.8}
{"reaction": "COP(OC)OCCCl → C=COP(OC)OC + Cl", "type": "loss of hydrogen chloride", "reaction_enthalpy_kcal_per_mol": 12.6, "delta_g_kcal_per_mol": 1.4}